Enthalpies of isomers of C7H7NO2, calculated (gas phase, 298.15 K, from a machine-learned potential, ±0.5 kcal/mol)

| isomer | ΔH relative to the lowest isomer listed (kcal/mol) |
| --- | --- |
| O=C(O)Cc1ccncc1 | 0.0 |
| O=COCc1ccncc1 | 14.8 |
| C=NC(=O)Cc1ccco1 | 39.3 |
| C#CC[C@@H](CC#N)C(=O)O | 40.7 |
| C#C[C@@H](CCC#N)C(=O)O | 42.9 |
| C#C[C@@H](C#N)CCC(=O)O | 43.7 |
| N#CCOCc1ccco1 | 47.1 |
| C#CC[C@@H](C#N)OC(C)=O | 53.1 |
| C#CC[C@@H](C#N)C(=O)OC | 56.0 |
| CC#CCC(=O)/N=C/C=O | 67.5 |
| O=NOCc1ccccc1 | 71.2 |
| C#CCNC(=O)OCC#C | 86.3 |